Calculated dissociation curves of indole, c1ccc2[nH]ccc2c1 and bromine, BrBr, C···Br (gas phase, molecules kept rigid in the shapes that they have in contact, zero with the same shapes far apart, from a machine-learned potential, ±0.1 kcal/mol)

distance (Å)  energy (kcal/mol)
2.50          -2.4
2.70          -5.5
2.90          -6.2
3.10          -5.8
3.30          -5.0
3.60          -3.7
3.90          -2.7
4.40          -1.5
4.90          -0.9
5.90          -0.3
6.90          -0.1
8.90          0.0